# Heats of reaction, calculated (isolated molecules, 298.15 K, ±4 kJ/mol)

reaction                                                                                                 type                                                                reaction enthalpy (kJ/mol)  ΔG (kJ/mol)  log10 K
CC(=O)Oc1cc([N+](=O)[O-])cc2ccc(O)cc12 + O ⇌ CC(=O)Oc1cccc2ccc(O)cc12 + O[N+](=O)[O-]                    reverse of the nitration of the aromatic ring with nitric acid      128.0                       121.9        -21.3
CC(=O)O + Oc1ccc2cccc(O)c2c1 ⇌ CC(=O)Oc1cccc2ccc(O)cc12 + O                                              reverse of the hydrolysis of the C(=O)-O bond                       10.9                        15.9         -2.8
CC(=O)Oc1ccc(Cl)c2ccc(O)cc12 + Cl ⇌ CC(=O)Oc1cccc2ccc(O)cc12 + ClCl                                      reverse of the chlorination of the aromatic ring                    121.1                       118.7        -20.8
CC + O=COc1cccc2ccc(O)cc12 ⇌ CC(=O)Oc1cccc2ccc(O)cc12 + C                                                reverse of the exchange of groups with methane                      -45.2                       -44.2        7.7
O=C(CCl)Oc1cccc2ccc(O)cc12 + Cl ⇌ CC(=O)Oc1cccc2ccc(O)cc12 + ClCl                                        reverse of the chlorination of a saturated carbon                   98.1                        92.7         -16.2
CC(=O)Oc1ccc([N+](=O)[O-])c2ccc(O)cc12 + O ⇌ CC(=O)Oc1cccc2ccc(O)cc12 + O[N+](=O)[O-]                    reverse of the nitration of the aromatic ring with nitric acid      111.8                       105.4        -18.5
CC(=O)Oc1c(Cl)ccc2ccc(O)cc12 + Cl ⇌ CC(=O)Oc1cccc2ccc(O)cc12 + ClCl                                      reverse of the chlorination of the aromatic ring                    120.6                       117.8        -20.6
OCc1ccc2cccc(F)c2c1 ⇌ O=Cc1ccc2cccc(F)c2c1 + [H][H]                                                      reverse of the hydrogenation of the C=O bond                        58.2                        23.4         -4.1
O=Cc1ccc2cc(Cl)cc(F)c2c1 + Cl ⇌ O=Cc1ccc2cccc(F)c2c1 + ClCl                                              reverse of the chlorination of the aromatic ring                    119.1                       117.0        -20.5
O=Cc1ccc2cccc(F)c2c1[N+](=O)[O-] + O ⇌ O=Cc1ccc2cccc(F)c2c1 + O[N+](=O)[O-]                              reverse of the nitration of the aromatic ring with nitric acid      80.9                        75.6         -13.2
OC(O)c1ccc2cccc(F)c2c1 ⇌ O=Cc1ccc2cccc(F)c2c1 + O                                                        reverse of the hydration of the carbonyl group                      13.0                        -34.3        6.0
ON=Cc1ccc2cccc(F)c2c1 + O ⇌ O=Cc1ccc2cccc(F)c2c1 + NO                                                    reverse of the oxime formation                                      41.3                        34.4         -6.0
COC(O)c1ccc2cccc(F)c2c1 ⇌ O=Cc1ccc2cccc(F)c2c1 + CO                                                      reverse of the addition of methanol to the carbonyl group           33.3                        -19.7        3.4
C=O + Cc1ccc2cccc(F)c2c1 ⇌ O=Cc1ccc2cccc(F)c2c1 + C                                                      reverse of the exchange of groups with methane                      -51.9                       -44.6        7.8
N#CC(O)c1ccc2cccc(F)c2c1 ⇌ O=Cc1ccc2cccc(F)c2c1 + C#N                                                    reverse of the addition of hydrogen cyanide to the carbonyl group   32.7                        -12.6        2.2
CC(C)(C)CC(=O)SC(Cl)C(F)F + Cl ⇌ CC(C)(C)CC(=O)SCC(F)F + ClCl                                            reverse of the chlorination of a saturated carbon                   94.4                        91.4         -16.0
CC(F)F + CSC(=O)CC(C)(C)C ⇌ CC(C)(C)CC(=O)SCC(F)F + C                                                    reverse of the exchange of groups with methane                      -4.4                        7.6          -1.3
CC(C)(C)CC(=O)SCC(F)(F)Cl + Cl ⇌ CC(C)(C)CC(=O)SCC(F)F + ClCl                                            reverse of the chlorination of a saturated carbon                   121.7                       116.7        -20.4
CC(C)(C)CC(=O)S(=O)CC(F)F + O ⇌ CC(C)(C)CC(=O)SCC(F)F + OO                                               reverse of the oxidation of the sulfur atom with hydrogen peroxide  168.8                       162.8        -28.5
C=CCOC(=O)c1ccc(Cl)c(C(C)C)c1 + Cl ⇌ C=CCOC(=O)c1cccc(C(C)C)c1 + ClCl                                    reverse of the chlorination of the aromatic ring                    122.9                       119.3        -20.9
CC(Cl)COC(=O)c1cccc(C(C)C)c1 ⇌ C=CCOC(=O)c1cccc(C(C)C)c1 + Cl                                            reverse of the addition of hydrogen chloride to the C=C bond        76.3                        28.6         -5.0
CC(C)c1cccc(C(=O)OCCCCl)c1 ⇌ C=CCOC(=O)c1cccc(C(C)C)c1 + Cl                                              reverse of the addition of hydrogen chloride to the C=C bond        68.1                        20.4         -3.6
C=CCOC(=O)c1cccc(C(C)CCl)c1 + Cl ⇌ C=CCOC(=O)c1cccc(C(C)C)c1 + ClCl                                      reverse of the chlorination of a saturated carbon                   119.9                       117.2        -20.5
CC(C)c1cccc(C(=O)OCC(Br)CBr)c1 ⇌ C=CCOC(=O)c1cccc(C(C)C)c1 + BrBr                                        reverse of the addition of bromine to the C=C bond                  124.7                       71.5         -12.5
CC(O)COC(=O)c1cccc(C(C)C)c1 ⇌ C=CCOC(=O)c1cccc(C(C)C)c1 + O                                              reverse of the addition of water to the C=C bond                    59.3                        8.1          -1.4
C=CCOC(=O)c1cccc(CC)c1 + CC ⇌ C=CCOC(=O)c1cccc(C(C)C)c1 + C                                              reverse of the exchange of groups with methane                      -16.3                       -11.1        1.9
C=CCOC(=O)c1cccc(C(C)(C)Cl)c1 + Cl ⇌ C=CCOC(=O)c1cccc(C(C)C)c1 + ClCl                                    reverse of the chlorination of a saturated carbon                   130.1                       124.2        -21.8
CN(C)c1cccc2ccc(N)cc12 + 2 O ⇌ CN(C)c1cccc2ccc([N+](=O)[O-])cc12 + 3 [H][H]                              reverse of the reduction of the nitro group with hydrogen           454.8                       441.1        -77.3
CN(C)c1cc(Cl)cc2ccc([N+](=O)[O-])cc12 + Cl ⇌ CN(C)c1cccc2ccc([N+](=O)[O-])cc12 + ClCl                    reverse of the chlorination of the aromatic ring                    123.0                       121.0        -21.2
CN(C)c1cccc2ccc([N+](=O)[O-])c(Cl)c12 + Cl ⇌ CN(C)c1cccc2ccc([N+](=O)[O-])cc12 + ClCl                    reverse of the chlorination of the aromatic ring                    62.7                        60.1         -10.5
CN(CCl)c1cccc2ccc([N+](=O)[O-])cc12 + Cl ⇌ CN(C)c1cccc2ccc([N+](=O)[O-])cc12 + ClCl                      reverse of the chlorination of a saturated carbon                   138.0                       135.5        -23.7
CN(C)c1cccc2ccc([N+](=O)[O-])c([N+](=O)[O-])c12 + O ⇌ CN(C)c1cccc2ccc([N+](=O)[O-])cc12 + O[N+](=O)[O-]  reverse of the nitration of the aromatic ring with nitric acid      63.3                        55.3         -9.7
CN(C)c1c([N+](=O)[O-])ccc2ccc([N+](=O)[O-])cc12 + O ⇌ CN(C)c1cccc2ccc([N+](=O)[O-])cc12 + O[N+](=O)[O-]  reverse of the nitration of the aromatic ring with nitric acid      102.6                       96.8         -17.0
O=[N+]([O-])Oc1cc(Cl)ccn1 + Cl ⇌ O=[N+]([O-])Oc1ccccn1 + ClCl                                            reverse of the chlorination of the aromatic ring                    118.1                       115.6        -20.3
Oc1ccccn1 + O[N+](=O)[O-] ⇌ O=[N+]([O-])Oc1ccccn1 + O                                                    reverse of the hydrolysis of the nitrate                            26.3                        29.5         -5.2
O=[N+]([O-])Oc1ccc([N+](=O)[O-])cn1 + O ⇌ O=[N+]([O-])Oc1ccccn1 + O[N+](=O)[O-]                          reverse of the nitration of the aromatic ring with nitric acid      110.6                       105.0        -18.4
O=[N+]([O-])Oc1cc([N+](=O)[O-])ccn1 + O ⇌ O=[N+]([O-])Oc1ccccn1 + O[N+](=O)[O-]                          reverse of the nitration of the aromatic ring with nitric acid      108.9                       102.8        -18.0
O=[N+]([O-])Oc1ccc(Cl)cn1 + Cl ⇌ O=[N+]([O-])Oc1ccccn1 + ClCl                                            reverse of the chlorination of the aromatic ring                    114.9                       112.9        -19.8